## Conformers, calculated (isolated molecules, atoms numbered as in the SMILES, hydrogens last, machine-learned potential, ±0.004 eV)

### C=C[C@H](CO)N/C=C/CC(C)=O

| conformer | shape | ΔE (eV) |
| --- | --- | --- |
| 1 | C1-C2-C3-C4 -129°; C2-C3-C4-O5 179°; C3-C4-O5-H19 41°; C2-C3-N6-C7 -73°; C3-N6-C7-C8 -19° | 0.000 |
| 2 | C1-C2-C3-C4 -120°; C2-C3-C4-O5 179°; C3-C4-O5-H19 41°; C2-C3-N6-C7 -72°; C3-N6-C7-C8 144° | 0.004 |
| 3 | C1-C2-C3-C4 -102°; C2-C3-C4-O5 -176°; C3-C4-O5-H19 176°; C2-C3-N6-C7 -78°; C3-N6-C7-C8 17°; hydrogen bond N6-H···O5 2.20 Å | 0.013 |
| 4 | C1-C2-C3-C4 -121°; C2-C3-C4-O5 179°; C3-C4-O5-H19 42°; C2-C3-N6-C7 -73°; C3-N6-C7-C8 141° | 0.016 |
| 5 | C1-C2-C3-C4 -115°; C2-C3-C4-O5 -65°; C3-C4-O5-H19 -174°; C2-C3-N6-C7 -65°; C3-N6-C7-C8 -16° | 0.021 |

### C=C[C@H](CO)N/C=C\CF

| conformer | shape | ΔE (eV) |
| --- | --- | --- |
| 1 | C1-C2-C3-C4 -116°; C2-C3-C4-O5 179°; C3-C4-O5-H17 42°; C2-C3-N6-C7 -76°; C3-N6-C7-C8 158° | 0.000 |
| 2 | C1-C2-C3-C4 -120°; C2-C3-C4-O5 178°; C3-C4-O5-H17 45°; C2-C3-N6-C7 -79°; C3-N6-C7-C8 143° | 0.028 |
| 3 | C1-C2-C3-C4 0°; C2-C3-C4-O5 178°; C3-C4-O5-H17 47°; C2-C3-N6-C7 -86°; C3-N6-C7-C8 160° | 0.032 |
| 4 | C1-C2-C3-C4 -112°; C2-C3-C4-O5 -179°; C3-C4-O5-H17 171°; C2-C3-N6-C7 -61°; C3-N6-C7-C8 -164° | 0.037 |
| 5 | C1-C2-C3-C4 -112°; C2-C3-C4-O5 179°; C3-C4-O5-H17 41°; C2-C3-N6-C7 56°; C3-N6-C7-C8 -161° | 0.054 |